## Tautomeric equilibria, computed (gas phase, 298.15 K, ±3 kJ/mol)

tautomer A: tautomer B, ΔH (A to B) (kJ/mol), ΔG (A to B) (kJ/mol)
CC(=O)c1cccc(N=C(O)CC(C)C)c1: CC(=O)c1cccc(NC(=O)CC(C)C)c1, -48, -48
C=C(O)c1cccc(N=C(O)CC(C)C)c1: CC(=O)c1cccc(NC(=O)CC(C)C)c1, -99, -102
CC(=O)c1cccc(NC(O)=CC(C)C)c1: CC(=O)c1cccc(NC(=O)CC(C)C)c1, -106, -105
C=C(O)c1cccc(NC(O)=CC(C)C)c1: CC(=O)c1cccc(NC(=O)CC(C)C)c1, -155, -155
CSC1=C(O)OC(C2CC2)C1: CSC1CC(C2CC2)OC1=O, -87, -85
CCCOC(O)=CS(C)(=O)=O: CCCOC(=O)CS(C)(=O)=O, -66, -68